# Geometry, calculated (gas phase, Å, at the energy minimum)

28
C12H13NO2
C 0.827 -1.806 -2.721
H -0.032 0.163 1.852
H -1.964 -2.003 0.873
H -1.134 3.429 2.679
C -0.780 0.635 1.241
H 2.088 -3.943 -0.417
C -1.822 -1.412 -0.031
C -0.310 -1.394 -2.040
C 1.697 -2.724 -2.139
C 0.278 -2.813 -0.194
C 1.420 -3.228 -0.875
N -2.456 0.923 -0.250
H 1.776 3.866 0.762
H 2.723 2.781 1.803
O -2.053 2.160 0.266
O 0.783 2.945 2.330
H 1.036 -1.413 -3.706
C 1.765 2.921 1.312
C -0.596 -1.895 -0.769
H -0.983 -0.674 -2.488
C -1.695 0.032 0.332
H -2.710 -1.527 -0.651
H -0.527 4.007 1.123
H 0.063 -3.209 0.791
H 2.583 -3.045 -2.669
H 1.596 2.102 0.609
C -1.063 1.955 1.150
C -0.508 3.168 1.827
SMILES: COCc1cc(Cc2ccccc2)no1

18
C5H9NO2Si
Si 1.917 -2.884 -0.587
O 2.037 -0.176 0.016
H -1.174 1.968 -1.578
H -0.852 -1.121 -1.148
H -0.464 2.772 -0.164
C 0.015 -0.620 -0.758
H 2.318 -3.358 0.747
O -2.072 1.498 0.153
C -1.891 1.516 1.556
C 1.229 -1.155 -0.461
H -1.143 0.786 1.874
H 0.836 -3.724 -1.129
H -1.580 2.508 1.894
H 3.080 -2.893 -1.489
H -2.849 1.265 2.000
C -0.889 1.835 -0.536
C 0.146 0.758 -0.427
N 1.338 1.026 0.039
SMILES: COCc1cc([SiH3])on1

22
C10H8FNO2
C 0.141 -0.191 0.112
C -1.464 1.653 -0.274
C -1.673 2.647 -2.428
H -0.678 -0.057 2.151
N 1.572 -1.861 0.542
C -0.020 -0.495 1.425
H 0.645 0.207 -2.498
O 1.079 -0.988 -0.436
C 0.908 -1.551 1.627
O 1.090 -2.167 2.794
C 2.080 -3.199 2.774
H 1.806 -3.971 2.058
F -2.249 3.552 -3.232
H -1.760 1.595 0.764
C -0.484 0.790 -0.769
C -0.112 0.875 -2.112
H -0.432 1.888 -3.992
C -2.066 2.589 -1.102
H -2.825 3.263 -0.737
C -0.707 1.807 -2.951
H 3.049 -2.787 2.502
H 2.102 -3.600 3.781
SMILES: COc1cc(-c2ccc(F)cc2)on1

17
C6H7NO3
H 0.962 3.460 -2.211
C -0.786 -1.150 0.479
H 1.225 -0.432 1.040
O -1.709 -0.712 -0.385
C 0.813 1.770 -0.940
H -0.689 3.120 -1.621
N -1.214 0.432 -1.013
H -0.561 -3.607 2.494
H -0.007 2.114 -2.878
C 0.319 -0.357 0.471
C -0.023 0.621 -0.496
C -0.151 -2.712 2.042
H 0.048 -1.963 2.807
C 0.240 2.683 -1.983
O -1.145 -2.239 1.135
O 1.911 1.921 -0.448
H 0.766 -2.949 1.505
SMILES: COc1cc(C(C)=O)no1

16
C6H6N2O2
H 0.020 1.834 2.800
N 0.033 2.081 0.327
C 0.031 0.496 -1.222
C 0.126 0.909 0.898
H -0.822 -1.771 -2.161
N -1.394 -0.932 3.404
H 1.251 0.578 2.681
H -0.038 -1.467 -3.732
H 0.178 -1.216 0.156
H 0.957 -1.696 -2.273
C 0.236 0.849 2.390
C 0.021 -1.299 -2.664
C 0.131 -0.161 -0.033
O -0.026 0.116 -2.485
C -0.681 -0.136 2.964
O -0.025 1.816 -1.050
SMILES: COc1cc(CC#N)no1

13
C4H5NO3
H 2.300 -0.783 1.207
H -3.403 1.369 0.546
C 2.432 -0.518 0.160
C -1.888 0.454 -0.067
N 0.153 0.637 0.817
O 1.256 -0.838 -0.586
H 2.648 0.546 0.086
H 3.228 -1.103 -0.285
C 0.155 -0.205 -0.187
O -3.184 0.742 -0.150
C -1.115 -0.375 -0.802
O -1.196 1.070 0.894
H -1.386 -0.996 -1.633
SMILES: COc1cc(O)on1